# Bond strengths, calculated (isolated molecules, 298.15 K, ±0.02 eV)

## CC#CC=NC(C)=O

bond: radicals formed; bond dissociation enthalpy (eV)
C-C: CC#CC=N[C]=O + [CH3] (methyl radical); 2.831
C-N: CC#CC=[N] + C[C]=O (acetyl radical); 3.365
C-H: [CH2]C#CC=NC(C)=O + [H] (hydrogen atom); 3.854
C-H: CC#C[C]=NC(C)=O + [H] (hydrogen atom); 4.091
C-H: [CH2]C(=O)N=CC#CC + [H] (hydrogen atom); 4.241
C-C: [C]#CC + [CH]=NC(C)=O; 5.420
C-C: [CH3] (methyl radical) + [C]#CC=NC(C)=O; 5.531

## CC(=O)C=NC(C)=O

C-C: CC(=O)C=N[C]=O + [CH3] (methyl radical); 2.649
C-N: CC(=O)C=[N] + C[C]=O (acetyl radical); 3.249
C-C: [CH3] (methyl radical) + CC(=O)N=C[C]=O; 3.466
C-C: C[C]=O (acetyl radical) + [CH]=NC(C)=O; 3.584
C-H: [CH2]C(=O)C=NC(C)=O + [H] (hydrogen atom); 4.147
C-H: [CH2]C(=O)N=CC(C)=O + [H] (hydrogen atom); 4.210
C-H: CC(=O)[C]=NC(C)=O + [H] (hydrogen atom); 4.293

## CC(=O)CC(=O)N=C[SiH3]

C-C: [CH2]C(C)=O + O=[C]N=C[SiH3]; 2.627
C-N: CC(=O)C[C]=O + [N]=C[SiH3]; 3.080
C-C: C[C]=O (acetyl radical) + [CH2]C(=O)N=C[SiH3]; 3.342
C-Si: [CH]=NC(=O)CC(C)=O + [SiH3]; 3.648
C-C: [CH3] (methyl radical) + O=[C]CC(=O)N=C[SiH3]; 3.731
Si-H: CC(=O)CC(=O)N=C[SiH2] + [H] (hydrogen atom); 3.898
C-H: CC(=O)CC(=O)N=[C][SiH3] + [H] (hydrogen atom); 3.973
C-H: CC(=O)[CH]C(=O)N=C[SiH3] + [H] (hydrogen atom); 4.029
C-H: [CH2]C(=O)CC(=O)N=C[SiH3] + [H] (hydrogen atom); 4.206

## CC(=O)N=CC#N

C-C: [CH3] (methyl radical) + N#CC=N[C]=O; 2.815
C-N: C[C]=O (acetyl radical) + [N]=CC#N; 3.363
C-H: [CH2]C(=O)N=CC#N + [H] (hydrogen atom); 4.191
C-H: CC(=O)N=[C]C#N + [H] (hydrogen atom); 4.212
C-C: [CH]=NC(C)=O + [C]#N; 4.948

## CC(=O)N=CC(C)(C)C

C-C: C[C](C)C=NC(C)=O + [CH3] (methyl radical); 3.171
C-C: [CH3] (methyl radical) + CC(C)(C)C=N[C]=O; 3.201
C-N: C[C]=O (acetyl radical) + CC(C)(C)C=[N]; 3.306
C-C: [CH]=NC(C)=O + C[C](C)C (tert-butyl radical); 3.893
C-H: [CH2]C(=O)N=CC(C)(C)C + [H] (hydrogen atom); 4.203
C-H: CC(=O)N=[C]C(C)(C)C + [H] (hydrogen atom); 4.241
C-H: [CH2]C(C)(C)C=NC(C)=O + [H] (hydrogen atom); 4.432

## CC(=O)N=CC1CC1

C-C: [CH3] (methyl radical) + O=[C]N=CC1CC1; 3.213
C-N: C[C]=O (acetyl radical) + [N]=CC1CC1; 3.381
C-H: [CH2]C(=O)N=CC1CC1 + [H] (hydrogen atom); 4.197
C-H: CC(=O)N=[C]C1CC1 + [H] (hydrogen atom); 4.267
C-H: CC(=O)N=C[C]1CC1 + [H] (hydrogen atom); 4.339
C-C: [CH]=NC(C)=O + [CH]1CC1; 4.484
C-H: CC(=O)N=CC1[CH]C1 + [H] (hydrogen atom); 4.761